# Effects of one substituent, calculated (isolated molecules, 298.15 K, from a machine-learned potential, ±0.6 kcal/mol)

## Bond dissociation enthalpy

| substituent | molecule | product | bond dissociation enthalpy (kcal/mol) |
| --- | --- | --- | --- |
| aminomethyl | NCc1cccnc1-c1ccccc1 | NCc1cc[c]nc1-c1ccccc1 + [H] | 106.8 |
| H | c1ccc(-c2ccccn2)cc1 (2-phenylpyridine) | [c]1cccc(-c2ccccc2)n1 + [H] | 106.8 |
| isopropyl | CC(C)c1cccnc1-c1ccccc1 | CC(C)c1cc[c]nc1-c1ccccc1 + [H] | 106.9 |
| cyclopropyl | c1ccc(-c2ncccc2C2CC2)cc1 | [c]1ccc(C2CC2)c(-c2ccccc2)n1 + [H] | 107.0 |
| methyl | Cc1cccnc1-c1ccccc1 | Cc1cc[c]nc1-c1ccccc1 + [H] | 107.0 |
| phenyl | c1ccc(-c2cccnc2-c2ccccc2)cc1 | [c]1ccc(-c2ccccc2)c(-c2ccccc2)n1 + [H] | 107.1 |
| tert-butyl | CC(C)(C)c1cccnc1-c1ccccc1 | CC(C)(C)c1cc[c]nc1-c1ccccc1 + [H] | 107.1 |
| vinyl | C=Cc1cccnc1-c1ccccc1 | C=Cc1cc[c]nc1-c1ccccc1 + [H] | 107.1 |
| formyl | O=Cc1cccnc1-c1ccccc1 | O=Cc1cc[c]nc1-c1ccccc1 + [H] | 107.1 |
| ethynyl | C#Cc1cccnc1-c1ccccc1 | C#Cc1cc[c]nc1-c1ccccc1 + [H] | 107.2 |
| ethyl | CCc1cccnc1-c1ccccc1 | CCc1cc[c]nc1-c1ccccc1 + [H] | 107.2 |
| methoxycarbonyl | COC(=O)c1cccnc1-c1ccccc1 | COC(=O)c1cc[c]nc1-c1ccccc1 + [H] | 107.2 |
| hydroxymethyl | OCc1cccnc1-c1ccccc1 | OCc1cc[c]nc1-c1ccccc1 + [H] | 107.2 |
| methylthio | CSc1cccnc1-c1ccccc1 | CSc1cc[c]nc1-c1ccccc1 + [H] | 107.2 |
| carboxy | O=C(O)c1cccnc1-c1ccccc1 | O=C(O)c1cc[c]nc1-c1ccccc1 + [H] | 107.2 |
| acetyl | CC(=O)c1cccnc1-c1ccccc1 | CC(=O)c1cc[c]nc1-c1ccccc1 + [H] | 107.2 |
| carbamoyl | NC(=O)c1cccnc1-c1ccccc1 | NC(=O)c1cc[c]nc1-c1ccccc1 + [H] | 107.3 |
| trifluoromethyl | FC(F)(F)c1cccnc1-c1ccccc1 | FC(F)(F)c1cc[c]nc1-c1ccccc1 + [H] | 107.3 |
| cyano | N#Cc1cccnc1-c1ccccc1 | N#Cc1cc[c]nc1-c1ccccc1 + [H] | 107.3 |
| methylsulfonyl | CS(=O)(=O)c1cccnc1-c1ccccc1 | CS(=O)(=O)c1cc[c]nc1-c1ccccc1 + [H] | 107.4 |
| bromo | Brc1cccnc1-c1ccccc1 | Brc1cc[c]nc1-c1ccccc1 + [H] | 107.5 |
| mercapto | Sc1cccnc1-c1ccccc1 | Sc1cc[c]nc1-c1ccccc1 + [H] | 107.6 |
| chloro | Clc1cccnc1-c1ccccc1 | Clc1cc[c]nc1-c1ccccc1 + [H] | 107.6 |
| dimethylamino | CN(C)c1cccnc1-c1ccccc1 | CN(C)c1cc[c]nc1-c1ccccc1 + [H] | 107.7 |
| acetoxy | CC(=O)Oc1cccnc1-c1ccccc1 | CC(=O)Oc1cc[c]nc1-c1ccccc1 + [H] | 107.8 |
| nitro | O=[N+]([O-])c1cccnc1-c1ccccc1 | O=[N+]([O-])c1cc[c]nc1-c1ccccc1 + [H] | 107.8 |
| fluoro | Fc1cccnc1-c1ccccc1 | Fc1cc[c]nc1-c1ccccc1 + [H] | 107.8 |
| amino | Nc1cccnc1-c1ccccc1 | Nc1cc[c]nc1-c1ccccc1 + [H] | 107.9 |
| methoxy | COc1cccnc1-c1ccccc1 | COc1cc[c]nc1-c1ccccc1 + [H] | 108.0 |
| acetamido | CC(=O)Nc1cccnc1-c1ccccc1 | CC(=O)Nc1cc[c]nc1-c1ccccc1 + [H] | 108.1 |
| hydroxy | Oc1cccnc1-c1ccccc1 | Oc1cc[c]nc1-c1ccccc1 + [H] | 108.1 |

| substituent | molecule | product | bond dissociation enthalpy (kcal/mol) |
| --- | --- | --- | --- |
| tert-butyl | CC(C)(C)CCN=O | CC(C)(C)C[CH]N=O + [H] | 67.4 |
| dimethylphosphino | CP(C)CCN=O | CP(C)C[CH]N=O + [H] | 67.7 |
| dihydroxyboryl | O=NCCB(O)O | O=N[CH]CB(O)O + [H] | 67.9 |
| isopropenyl | C=C(C)CCN=O | C=C(C)C[CH]N=O + [H] | 68.2 |
| 2-oxopropyl | CC(=O)CCCN=O | CC(=O)CC[CH]N=O + [H] | 68.3 |
| methylsulfinyl | CS(=O)CCN=O | CS(=O)C[CH]N=O + [H] | 68.5 |
| amino | NCCN=O | NC[CH]N=O + [H] | 68.8 |
| methoxymethyl | COCCCN=O | COCC[CH]N=O + [H] | 68.9 |
| methyl | CCCN=O | CC[CH]N=O + [H] | 69.0 |
| ethyl | CCCCN=O | CCC[CH]N=O + [H] | 69.1 |
| 4-aminophenyl | Nc1ccc(CCN=O)cc1 | Nc1ccc(C[CH]N=O)cc1 + [H] | 69.1 |
| 4-methoxyphenyl | COc1ccc(CCN=O)cc1 | COc1ccc(C[CH]N=O)cc1 + [H] | 69.2 |
| cyclobutyl | O=NCCC1CCC1 | O=N[CH]CC1CCC1 + [H] | 69.2 |
| isopropyl | CC(C)CCN=O | CC(C)C[CH]N=O + [H] | 69.2 |
| vinyl | C=CCCN=O | C=CC[CH]N=O + [H] | 69.2 |
| propargyl | C#CCCCN=O | C#CCC[CH]N=O + [H] | 69.2 |
| H | CCN=O | C[CH]N=O + [H] | 69.3 |
| phenyl | O=NCCc1ccccc1 | O=N[CH]Cc1ccccc1 + [H] | 69.3 |
| oxiranyl | O=NCCC1CO1 | O=N[CH]CC1CO1 + [H] | 69.4 |
| 2-thienyl | O=NCCc1cccs1 | O=N[CH]Cc1cccs1 + [H] | 69.4 |
| fluoromethyl | O=NCCCF | O=N[CH]CCF + [H] | 69.4 |
| chloromethyl | O=NCCCCl | O=N[CH]CCCl + [H] | 69.5 |
| 4-chlorophenyl | O=NCCc1ccc(Cl)cc1 | O=N[CH]Cc1ccc(Cl)cc1 + [H] | 69.5 |
| 4-nitrophenyl | O=NCCc1ccc([N+](=O)[O-])cc1 | O=N[CH]Cc1ccc([N+](=O)[O-])cc1 + [H] | 69.5 |
| benzyl | O=NCCCc1ccccc1 | O=N[CH]CCc1ccccc1 + [H] | 69.6 |
| bromo | O=NCCBr | O=N[CH]CBr + [H] | 69.7 |
| 4-(trifluoromethyl)phenyl | O=NCCc1ccc(C(F)(F)F)cc1 | O=N[CH]Cc1ccc(C(F)(F)F)cc1 + [H] | 69.8 |
| dimethylamino | CN(C)CCN=O | CN(C)C[CH]N=O + [H] | 69.8 |
| 4-pyridyl | O=NCCc1ccncc1 | O=N[CH]Cc1ccncc1 + [H] | 69.8 |
| allyl | C=CCCCN=O | C=CCC[CH]N=O + [H] | 70.0 |
| carbamoyl | NC(=O)CCN=O | NC(=O)C[CH]N=O + [H] | 70.0 |
| 2-hydroxyethyl | O=NCCCCO | O=N[CH]CCCO + [H] | 70.1 |
| cyanomethyl | N#CCCCN=O | N#CCC[CH]N=O + [H] | 70.2 |
| ethynyl | C#CCCN=O | C#CC[CH]N=O + [H] | 70.3 |
| formyl | O=CCCN=O | O=CC[CH]N=O + [H] | 70.5 |
| phenoxy | O=NCCOc1ccccc1 | O=N[CH]COc1ccccc1 + [H] | 70.5 |
| methoxycarbonyl | COC(=O)CCN=O | COC(=O)C[CH]N=O + [H] | 70.7 |
| carboxy | O=NCCC(=O)O | O=N[CH]CC(=O)O + [H] | 70.8 |
| trifluoromethoxy | O=NCCOC(F)(F)F | O=N[CH]COC(F)(F)F + [H] | 71.2 |
| acetoxy | CC(=O)OCCN=O | CC(=O)OC[CH]N=O + [H] | 71.2 |

## Oxime formation with NO

| substituent | molecule | product | reaction enthalpy (kcal/mol) |
| --- | --- | --- | --- |
| trifluoromethyl | O=CCC(CF)CC(F)(F)F | ON=CCC(CF)CC(F)(F)F + O | -12.5 |
| chloromethyl | O=CCC(CF)CCCl | ON=CCC(CF)CCCl + O | -12.3 |
| difluoromethyl | O=CCC(CF)CC(F)F | ON=CCC(CF)CC(F)F + O | -12.1 |
| H | CC(CF)CC=O | CC(CF)CC=NO + O | -12.0 |
| phenoxy | O=CCC(CF)COc1ccccc1 | ON=CCC(CF)COc1ccccc1 + O | -11.6 |
| 2-hydroxyethyl | O=CCC(CF)CCCO | OCCCC(CF)CC=NO + O | -10.7 |